**Conformers of C[C@@]1(COC(F)F)N[C@H]2CC[C@@H](COc3ncn[nH]3)[C@@H]2S1 (computed, gas phase, atoms numbered as in the SMILES, hydrogens last, from a machine-learned potential, ±0.4 kJ/mol)**

conformer: shape | energy above the lowest (kJ/mol)
1: C1-C2-C3-O4 52°; C2-C3-O4-C5 175°; C3-O4-C5-F6 59°; C11-C12-C13-O14 174°; C12-C13-O14-C15 77° | 0.0
2: C1-C2-C3-O4 52°; C2-C3-O4-C5 -180°; C3-O4-C5-F6 -59°; C11-C12-C13-O14 -62°; C12-C13-O14-C15 175° | 3.9
3: C1-C2-C3-O4 52°; C2-C3-O4-C5 95°; C3-O4-C5-F6 -171°; C11-C12-C13-O14 60°; C12-C13-O14-C15 180° | 4.1
4: C1-C2-C3-O4 176°; C2-C3-O4-C5 -177°; C3-O4-C5-F6 61°; C11-C12-C13-O14 175°; C12-C13-O14-C15 76° | 5.7
5: C1-C2-C3-O4 48°; C2-C3-O4-C5 77°; C3-O4-C5-F6 -111°; C11-C12-C13-O14 -62°; C12-C13-O14-C15 175° | 6.8